## Calculated isomers (isolated molecules, 298.15 K)

### C13H16F3N5O (±4 kJ/mol)

isomer: ΔH relative to the lowest isomer listed (kJ/mol)
- CC(=O)N[C@]1(C)c2nn[nH]c2[C@H](C)[C@@H](C)[C@]1(C#N)C(F)(F)F: 0.0
- Cc1nnc(/N=N/[C@]23CCCC[C@H]2CC3)nc1OC(F)(F)F: 223.7
- CC(=O)C[C@](CCc1cn[nH]n1)(CC(F)(F)F)n1cccn1: 71.3

### C8H7N3 (±0.9 kJ/mol)

- N#Cc1ccc(/C=N\N)cc1: 14.4
- N#Cc1ccc(/C=N/N)cc1: 0.0